## Calculated acidities of CC(C)CNS(=O)(=O)c1cccc(F)c1 (isolated molecules, 298.15 K, machine-learned potential, ±3 kJ/mol)

ion formed: atom; deprotonation enthalpy (kJ/mol)
CC(C)C[N-]S(=O)(=O)c1cccc(F)c1: N; 1418